Computed vibrations (isolated molecules, harmonic)

**OB(O)/C=N\CB(O)O, C2H7B2NO4**

Vibrational wavenumbers, cm⁻¹: 22, 45, 59, 145, 194, 264, 369, 384, 411, 458, 511, 536, 572, 606, 623, 672, 697, 776, 830, 898, 931, 995, 1017, 1029, 1033, 1075, 1211, 1259, 1330, 1390, 1399, 1441, 1463, 1482, 1677, 3014, 3056, 3071, 3779, 3847, 3851, 3890
Zero-point energy: 312.9 kJ/mol
Entropy at 298.15 K (vibrations below 60 cm^-1 counted as 60): 411.4 J/(mol K)
Rotational constants (GHz): 3.313, 0.783, 0.688

**OB(O)C/N=C\Br, C2H5BBrNO2**

Vibrational wavenumbers, cm⁻¹: 21, 64, 155, 189, 361, 406, 434, 471, 551, 589, 654, 674, 795, 855, 902, 1000, 1032, 1060, 1223, 1260, 1299, 1395, 1458, 1465, 1708, 3033, 3082, 3198, 3818, 3856
Zero-point energy: 221.4 kJ/mol
Entropy at 298.15 K (vibrations below 60 cm^-1 counted as 60): 379.6 J/(mol K)
Rotational constants (GHz): 4.323, 0.670, 0.613

**OB(O)C/N=C/Cc1ccccc1, C9H12BNO2**

Vibrational wavenumbers, cm⁻¹: 23, 25, 49, 72, 84, 172, 246, 263, 300, 331, 391, 411, 450, 466, 519, 557, 598, 604, 629, 699, 711, 759, 794, 816, 860, 863, 914, 932, 989, 990, 1007, 1019, 1026, 1050, 1061, 1078, 1095, 1109, 1173, 1200, 1211, 1221, 1227, 1258, 1307, 1337, 1365, 1382, 1408, 1456, 1463, 1476, 1489, 1533, 1633, 1653, 1722, 2999, 3014, 3045, 3051, 3103, 3172, 3173, 3187, 3196, 3208, 3775, 3856
Zero-point energy: 533.9 kJ/mol
Entropy at 298.15 K (vibrations below 60 cm^-1 counted as 60): 468.7 J/(mol K)
Rotational constants (GHz): 2.682, 0.263, 0.254

**OB(O)C/N=C\c1ccncc1, C7H9BN2O2**

Vibrational wavenumbers, cm⁻¹: 27, 53, 82, 106, 164, 201, 260, 372, 384, 421, 441, 459, 513, 563, 599, 671, 688, 722, 751, 798, 825, 851, 891, 908, 948, 986, 1001, 1006, 1008, 1031, 1086, 1092, 1107, 1207, 1223, 1243, 1262, 1272, 1354, 1400, 1415, 1443, 1447, 1468, 1528, 1601, 1643, 1697, 3015, 3067, 3100, 3175, 3178, 3193, 3213, 3750, 3857
Zero-point energy: 429.2 kJ/mol
Entropy at 298.15 K (vibrations below 60 cm^-1 counted as 60): 435.4 J/(mol K)
Rotational constants (GHz): 2.213, 0.421, 0.387

**O/C=N/CCCl, C3H6ClNO**

Vibrational wavenumbers, cm⁻¹: 65, 121, 220, 270, 364, 485, 587, 612, 697, 886, 962, 1004, 1070, 1073, 1198, 1216, 1263, 1332, 1352, 1382, 1414, 1480, 1499, 1742, 3006, 3071, 3098, 3127, 3164, 3771
Zero-point energy: 248.4 kJ/mol
Entropy at 298.15 K (vibrations below 60 cm^-1 counted as 60): 344.8 J/(mol K)
Rotational constants (GHz): 5.205, 1.572, 1.286

**O/C=N/CCO, C3H7NO2**

Vibrational wavenumbers, cm⁻¹: 88, 122, 206, 309, 363, 442, 535, 591, 609, 878, 916, 995, 1069, 1108, 1127, 1189, 1232, 1267, 1346, 1376, 1385, 1410, 1442, 1491, 1518, 1746, 2999, 3010, 3082, 3104, 3122, 3773, 3802
Zero-point energy: 285.0 kJ/mol
Entropy at 298.15 K (vibrations below 60 cm^-1 counted as 60): 337.8 J/(mol K)
Rotational constants (GHz): 10.052, 1.679, 1.524